Geometry, computed (gas phase, Å, at the energy minimum)

**CC(C)[C@]1(C)CN[C@H](OCO)[C@H]1C, C10H21NO2**

34
C10H21NO2
H -1.28 -1.28 -1.63
C -0.48 2.30 1.35
H 2.24 -2.53 1.24
C 3.34 -1.96 -0.19
O 2.62 -0.76 -0.37
H -2.06 0.28 -1.83
H 0.06 -2.52 -0.17
H 1.64 1.25 -2.38
H 0.07 -0.44 1.84
H -2.35 0.53 2.30
H -1.26 -1.48 1.34
H 4.39 -1.73 -0.33
H 1.18 1.00 0.01
H -0.01 1.74 2.16
H 0.30 2.74 0.74
H -2.65 -0.85 -0.61
H -3.14 2.00 1.75
C -1.44 1.43 0.55
H 0.09 0.52 -2.81
H -1.04 3.12 1.81
C 1.26 -0.96 -0.69
C 0.59 0.41 -0.70
C -0.80 0.16 -0.06
C -1.75 -0.46 -1.09
H 0.14 2.08 -1.99
C 0.61 1.10 -2.05
C -0.41 -0.90 0.98
O 3.20 -2.48 1.10
C -2.65 1.09 1.41
H -3.39 0.49 0.88
H 1.21 -1.47 -1.66
H 3.01 -2.68 -0.94
N 0.56 -1.78 0.31
H -1.79 2.03 -0.30

Rotational constants (GHz): 1.324, 0.487, 0.459

**CCc1cc2cncnc2c(/C=N/c2cn(C(N)=O)nn2)c1OC, C15H15N7O2**

39
C15H15N7O2
H -2.58 -3.02 -1.34
H 1.17 1.58 0.09
N 2.34 2.05 3.59
O -1.81 -1.13 0.05
C 0.66 0.63 0.20
H -2.63 -2.98 -3.10
N 2.30 0.88 4.27
C 1.68 -0.08 3.55
N 0.69 -0.04 1.30
C 0.01 0.09 -1.00
H -1.21 -1.56 -4.33
H -2.04 0.85 0.64
C -2.67 -2.36 -2.20
H -4.84 -2.33 -2.13
H 1.55 -1.08 3.92
C -0.88 -1.09 -3.41
C -1.07 -0.78 -1.02
N 3.37 1.91 6.03
C -1.50 -1.41 -2.23
C 0.17 -0.15 -3.44
C 0.83 0.24 -4.63
H -4.07 -1.00 -1.26
N 1.81 1.11 -4.64
C 0.61 0.45 -2.25
H 3.77 1.92 6.95
H 0.52 -0.18 -5.58
C 1.35 0.54 2.37
H 2.98 2.33 -3.44
C -2.16 -0.16 1.03
H 3.36 2.73 5.45
C 2.83 0.76 5.59
N 1.77 1.85 2.44
H -4.13 -0.98 -3.02
N 1.64 1.34 -2.26
H -1.53 -0.28 1.91
C -4.01 -1.62 -2.15
C 2.17 1.61 -3.43
O 2.76 -0.29 6.18
H -3.20 -0.35 1.28

Rotational constants (GHz): 0.424, 0.115, 0.094

**CC(C)(C)[C@H]1C[C@@H]1c1ccc([N+](=O)[O-])cc1, C13H17NO2**

33
C13H17NO2
H -0.80 3.49 -2.31
H -2.09 -0.17 -4.08
N -2.26 2.47 -4.28
H -1.13 -1.88 3.30
C -0.07 0.30 -1.37
C 1.13 -0.34 3.49
C 0.55 -1.00 2.24
H -1.47 -0.28 2.62
H -0.80 -1.45 -2.38
H 0.83 -2.87 1.16
H 0.24 0.91 1.24
C -0.80 -0.37 -2.36
H -1.39 -1.70 1.56
C 1.23 -2.35 2.02
H 2.75 -0.69 0.41
C -1.52 0.33 -3.32
H 0.65 -1.56 -0.53
C 1.96 0.03 0.24
H 2.31 -2.24 1.89
H 0.66 0.62 3.68
O -2.20 3.69 -4.24
H 1.07 -2.98 2.90
O -2.91 1.83 -5.10
C -1.50 1.72 -3.27
H 0.98 -0.97 4.36
H 2.21 -0.17 3.37
H 2.31 1.00 -0.08
C -0.95 -1.23 2.44
C -0.79 2.41 -2.31
C 0.68 -0.49 -0.37
C -0.07 1.70 -1.36
H 0.48 2.24 -0.61
C 0.73 -0.04 1.07

Rotational constants (GHz): 1.543, 0.206, 0.200

**Nc1ccc([C@H]2CC[C@H](C3CC3)C2)cc1, C14H19N**

34
C14H19N
H -0.66 -0.68 -2.08
C -2.84 0.11 -0.99
H -0.54 0.85 1.36
H 3.90 -2.79 1.34
H 3.31 -1.95 -0.93
H 5.34 -1.06 0.22
C 1.95 -0.37 -0.26
H 0.78 -2.04 -0.96
C 4.38 -0.75 0.59
H 4.34 0.26 0.97
C -1.51 0.75 0.87
H 2.72 1.30 -1.46
H 0.26 1.46 -2.52
C 3.51 -1.78 1.26
H 1.91 0.29 0.62
C -3.91 1.03 0.97
H 2.19 -0.10 -2.38
C 0.62 -1.12 -0.39
C 1.97 0.51 -1.50
H 0.42 1.83 -0.81
H -2.94 -0.29 -1.99
C -1.58 0.22 -0.42
H 2.90 -1.46 2.09
H -5.90 1.04 1.34
H -2.56 1.55 2.56
C -2.65 1.14 1.56
C 0.54 1.04 -1.56
H 0.21 -1.41 0.58
C -3.99 0.50 -0.31
C -0.34 -0.17 -1.17
C 3.15 -1.27 -0.10
N -5.05 1.49 1.64
H -4.96 0.41 -0.79
H -4.97 1.47 2.64

Rotational constants (GHz): 1.546, 0.258, 0.240

**CN(C)/C=C/C=C/C=C/C#N, C9H12N2**

23
C9H12N2
H 3.06 -2.96 -2.29
H 1.39 -1.14 -1.80
H -3.62 1.68 1.45
H -2.35 2.03 2.64
C -0.18 0.38 -0.16
N 4.65 -5.06 -0.45
C 3.95 -4.21 -0.79
C 3.09 -3.16 -1.23
H -2.60 3.45 -0.63
H 0.83 -0.95 1.21
C -2.03 2.52 -0.68
H 2.41 -2.67 0.70
H -0.75 0.71 1.84
C -0.87 1.03 0.81
N -1.70 2.10 0.66
H -2.63 1.77 -1.21
H -1.12 2.70 -1.25
C -2.73 2.29 1.66
H -3.03 3.34 1.67
C 1.46 -1.38 -0.75
H -0.29 0.66 -1.20
C 2.34 -2.44 -0.36
C 0.73 -0.68 0.16

Rotational constants (GHz): 6.123, 0.263, 0.253